# Computed reaction enthalpies from bond strengths (isolated molecules, 298.15 K, bond dissociation enthalpies in kJ/mol, ±1.9 kJ/mol)

CC1CCCC1N + Cl -> CC1CC(Cl)CC1N + [H][H]; broken C-H in CC1CCCC1N 402.6, Cl-H in Cl 431.1; formed C-Cl in CC1CC(Cl)CC1N 344.8, H-H in [H][H] 435.4; ΔH 833.7 - 780.2 = 53.5 kJ/mol